Calculated vibrations (isolated molecules, harmonic):

C#C[C@@H]1N[C@H](B(O)O)[C@@H]2SCC[C@@]23CNCC[C@@H]13, C12H19BN2O2S:

Harmonic vibrations (cm^-1): 52, 64, 82, 95, 102, 136, 149, 183, 203, 234, 248, 277, 294, 334, 346, 380, 398, 417, 441, 451, 484, 505, 533, 546, 563, 592, 612, 647, 663, 664, 674, 710, 719, 754, 774, 812, 840, 853, 869, 881, 908, 932, 976, 995, 998, 1007, 1019, 1030, 1036, 1067, 1074, 1079, 1100, 1120, 1133, 1156, 1170, 1178, 1187, 1211, 1234, 1241, 1259, 1263, 1277, 1299, 1310, 1332, 1343, 1351, 1360, 1363, 1376, 1387, 1393, 1406, 1417, 1455, 1481, 1487, 1491, 1498, 1503, 1507, 1510, 2174, 2978, 3022, 3024, 3031, 3033, 3037, 3043, 3046, 3067, 3073, 3082, 3091, 3094, 3125, 3451, 3462, 3510, 3759, 3855
Zero-point energy: 196.5 kcal/mol
Entropy at 298.15 K (vibrations below 60 cm^-1 counted as 60): 536.3 J/(mol K)
Rotational constants (GHz): 0.511, 0.343, 0.274

C#C[C@@H]1N[C@H](B(O)O)[C@@H]2SCC[C@]23CNCC[C@H]13, C12H19BN2O2S:

Harmonic vibrations (cm^-1): 40, 80, 84, 105, 121, 148, 182, 192, 219, 241, 263, 286, 297, 310, 338, 368, 384, 406, 442, 455, 465, 508, 541, 560, 590, 616, 643, 651, 659, 689, 697, 712, 739, 751, 772, 794, 816, 858, 860, 896, 927, 938, 959, 986, 999, 1002, 1034, 1059, 1066, 1095, 1102, 1107, 1112, 1122, 1132, 1142, 1169, 1183, 1198, 1222, 1236, 1245, 1255, 1282, 1291, 1302, 1313, 1328, 1334, 1342, 1353, 1362, 1371, 1380, 1386, 1418, 1429, 1454, 1478, 1489, 1497, 1504, 1515, 1533, 1602, 2172, 2938, 2972, 2992, 3018, 3023, 3039, 3040, 3046, 3065, 3071, 3091, 3092, 3108, 3133, 3426, 3460, 3554, 3704, 3820
Zero-point energy: 197.0 kcal/mol
Entropy at 298.15 K (vibrations below 60 cm^-1 counted as 60): 526.8 J/(mol K)
Rotational constants (GHz): 0.545, 0.379, 0.301

C#C[C@@H]1N[C@@H](B(O)O)CC[C@@H]1O[C@@H]1CCCN1, C11H19BN2O3:

Harmonic vibrations (cm^-1): 30, 42, 53, 60, 82, 86, 112, 124, 150, 171, 208, 252, 266, 312, 332, 365, 389, 430, 475, 502, 513, 528, 546, 628, 645, 649, 658, 663, 674, 699, 714, 787, 814, 819, 850, 855, 887, 896, 928, 944, 947, 968, 983, 999, 1008, 1018, 1065, 1074, 1077, 1097, 1122, 1140, 1150, 1154, 1158, 1200, 1210, 1238, 1252, 1261, 1266, 1287, 1306, 1332, 1334, 1342, 1344, 1347, 1371, 1387, 1393, 1395, 1408, 1421, 1466, 1471, 1484, 1486, 1490, 1499, 1505, 1537, 2158, 2947, 2987, 3027, 3032, 3040, 3046, 3047, 3074, 3075, 3079, 3081, 3101, 3125, 3141, 3457, 3508, 3570, 3797, 3895
Zero-point energy: 193.4 kcal/mol
Entropy at 298.15 K (vibrations below 60 cm^-1 counted as 60): 553.2 J/(mol K)
Rotational constants (GHz): 1.185, 0.224, 0.214

C#C[C@@H]1N[C@@H](B(O)O)CC[C@H]1O[C@@H]1CCCN1, C11H19BN2O3:

Harmonic vibrations (cm^-1): 33, 37, 44, 61, 72, 85, 129, 140, 154, 178, 196, 251, 276, 321, 369, 392, 404, 412, 466, 480, 510, 560, 567, 580, 638, 643, 644, 653, 667, 725, 732, 799, 799, 852, 864, 880, 891, 902, 916, 926, 974, 990, 1006, 1012, 1024, 1030, 1042, 1075, 1089, 1103, 1106, 1127, 1146, 1150, 1157, 1206, 1222, 1236, 1252, 1253, 1274, 1298, 1301, 1320, 1324, 1340, 1343, 1371, 1372, 1376, 1386, 1395, 1418, 1424, 1450, 1459, 1480, 1490, 1494, 1503, 1506, 1522, 2173, 2979, 2990, 3039, 3043, 3046, 3053, 3061, 3068, 3072, 3091, 3098, 3104, 3121, 3130, 3461, 3471, 3472, 3752, 3854
Zero-point energy: 193.5 kcal/mol
Entropy at 298.15 K (vibrations below 60 cm^-1 counted as 60): 551.8 J/(mol K)
Rotational constants (GHz): 0.775, 0.247, 0.220